**Molecules in contact (computed, isolated molecules, best geometry found, against the relaxed molecules far apart, from a machine-learned potential, ±0.1 kcal/mol)**

pair: binding energy (kcal/mol), closest contact
- ClC(Cl)Cl (chloroform) with O=C=O (carbon dioxide): 2.7, H···O 2.53 Å
- CN(C)N1CC1 with CF (fluoromethane): 3.1, N···H 2.54 Å
- ClCOCBr with CC(C)=O (acetone): 5.0, H···O 2.24 Å
- CC(=O)P(C)C with Nc1ccccc1 (aniline): 9.3, O···H 2.47 Å
- OCCC1C=C1 with CC(N)=O (acetamide): 9.4, H···O 1.83 Å
- C[NH3+] (methylammonium) with C1CO1 (ethylene oxide): 21.0, H···O 1.65 Å